## Reaction enthalpies from bond strengths, computed (isolated molecules, 298.15 K, bond dissociation enthalpies in kJ/mol, from a machine-learned potential, ±1.9 kJ/mol)

C#CCC1OC1F + Cl -> FC1OC1CCl + C#C: ΔH 46 kJ/mol
  broken: C-C in C#CCC1OC1F 508, Cl-H in Cl 431
  formed: C-Cl in FC1OC1CCl 336, C-H in C#C 557